# Bond strengths, calculated (isolated molecules, 298.15 K, from a machine-learned potential, ±0.6 kcal/mol)

## O=CCC=CC(=O)CCc1ccccc1

bond	radicals formed	bond dissociation enthalpy (kcal/mol)
C-H	O=CCC=CC(=O)CCc1[c]cccc1 + hydrogen atom, [H]	113.2
C-H	O=CCC=CC(=O)CCc1cc[c]cc1 + hydrogen atom, [H]	113.1
C-H	O=CCC=CC(=O)CCc1c[c]ccc1 + hydrogen atom, [H]	112.5
C-H	O=CCC=[C]C(=O)CCc1ccccc1 + hydrogen atom, [H]	111.1
C-H	O=CC[C]=CC(=O)CCc1ccccc1 + hydrogen atom, [H]	107.7
C-C	[CH2]CC(=O)C=CCC=O + phenyl radical, [c]1ccccc1	103.4
C-C	[CH]=CCC=O + O=[C]CCc1ccccc1	97.0
C-C	[CH2]C=O + [CH]=CC(=O)CCc1ccccc1	94.3
C-H	O=CCC=CC(=O)[CH]Cc1ccccc1 + hydrogen atom, [H]	92.0
C-H	O=CCC=CC(=O)C[CH]c1ccccc1 + hydrogen atom, [H]	89.9
C-H	O=[C]CC=CC(=O)CCc1ccccc1 + hydrogen atom, [H]	89.5
C-C	O=[C]C=CCC=O + [CH2]Cc1ccccc1	85.3
C-H	O=C[CH]C=CC(=O)CCc1ccccc1 + hydrogen atom, [H]	81.0
C-C	[CH2]C(=O)C=CCC=O + benzyl radical, [CH2]c1ccccc1	73.0
C-C	formyl radical, [CH]=O + [CH2]C=CC(=O)CCc1ccccc1	66.1

## COC1CCC(S(C)(=O)=O)C(C)C1

bond	radicals formed	bond dissociation enthalpy (kcal/mol)
C-H	[CH2]S(=O)(=O)C1CCC(OC)CC1C + hydrogen atom, [H]	104.9
C-H	[CH2]C1CC(OC)CCC1S(C)(=O)=O + hydrogen atom, [H]	102.2
C-H	COC1[CH]CC(S(C)(=O)=O)C(C)C1 + hydrogen atom, [H]	100.7
C-H	COC1[CH]C(C)C(S(C)(=O)=O)CC1 + hydrogen atom, [H]	100.5
C-H	COC1C[CH]C(S(C)(=O)=O)C(C)C1 + hydrogen atom, [H]	99.6
C-H	COC1CC[C](S(C)(=O)=O)C(C)C1 + hydrogen atom, [H]	97.6
C-H	[CH2]OC1CCC(S(C)(=O)=O)C(C)C1 + hydrogen atom, [H]	96.1
C-H	CO[C]1CCC(S(C)(=O)=O)C(C)C1 + hydrogen atom, [H]	95.9
C-H	COC1CCC(S(C)(=O)=O)[C](C)C1 + hydrogen atom, [H]	94.5
C-O	methoxy radical, C[O] + CC1C[CH]CCC1S(C)(=O)=O	87.1
C-C	COC1C[CH]C(S(C)(=O)=O)CC1 + methyl radical, [CH3]	87.1
C-O	methyl radical, [CH3] + CC1CC([O])CCC1S(C)(=O)=O	84.4
C-S	COC1CC[CH]C(C)C1 + C[S](=O)=O	71.1
C-S	COC1CCC([S](=O)=O)C(C)C1 + methyl radical, [CH3]	70.2